Computed geometry (isolated molecules, Å, at the energy minimum)

COC[C@](N)(O)C(C)=O, C5H11NO3:

20
COC[C@](N)(O)C(C)=O
C 2.624 -0.453 -0.491
H -3.143 1.921 0.880
N 0.016 0.237 -1.606
H 2.624 0.592 -0.190
H -2.812 0.259 0.327
C 0.016 -0.396 -0.318
H -0.615 -2.130 0.198
H -0.189 -0.449 -2.321
H 0.773 1.327 0.752
O 1.323 -2.245 0.388
C -0.118 0.701 0.754
H 3.465 -0.982 -0.055
C 1.348 -1.132 -0.097
O -1.196 1.566 0.502
C -2.456 1.082 0.943
H -2.393 0.743 1.980
H -0.716 0.937 -1.624
H -0.221 0.217 1.729
O -1.029 -1.337 -0.174
H 2.699 -0.459 -1.577

Rotational constants (GHz): 2.834, 1.083, 0.996

CO[C@H]1CC[C@H]([C@](C)(Cl)CCl)[C@@](C(N)=O)(S(N)(=O)=O)N1, C10H19Cl2N3O4S:

39
CO[C@H]1CC[C@H]([C@](C)(Cl)CCl)[C@@](C(N)=O)(S(N)(=O)=O)N1
O -1.283 2.206 1.782
N -2.670 1.336 -0.034
C 0.163 -0.623 2.170
C -0.310 -0.108 0.776
O 0.295 -1.813 2.368
C 2.217 0.230 -0.010
C -1.017 -1.334 -1.318
S -1.784 0.956 1.270
H -3.108 -2.910 -1.468
Cl 2.370 -1.568 -0.200
H -3.304 -1.856 -0.044
C -0.097 -0.444 -2.141
H 0.581 -0.012 4.034
H 2.706 0.490 -2.112
C -3.315 -1.890 -1.135
N 0.434 0.320 3.097
H 2.941 1.938 -1.112
H 3.995 0.178 1.180
H 4.076 0.585 -1.013
H -0.611 -2.099 0.596
H 0.887 1.468 -2.055
H -2.358 2.196 -0.458
H -0.872 -2.382 -1.594
H -2.783 0.564 -0.694
C 0.734 0.722 -0.027
C 2.960 0.481 1.306
H 2.526 -0.050 2.140
H 0.833 -0.985 -2.306
Cl 2.981 2.213 1.745
H -0.563 -0.278 -3.110
O -2.569 0.090 2.087
H -4.290 -1.583 -1.502
H 0.125 1.271 2.964
N -0.810 -1.249 0.092
C 3.029 0.852 -1.141
O -2.363 -0.988 -1.685
H 0.780 1.714 0.428
C 0.192 0.886 -1.457
H -0.717 1.477 -1.419

Rotational constants (GHz): 0.387, 0.254, 0.210

CO[C@H]1CC[C@H]([C@@](C)(Cl)CCl)[C@@](C(N)=O)(S(N)(=O)=O)N1, C10H19Cl2N3O4S:

39
CO[C@H]1CC[C@H]([C@@](C)(Cl)CCl)[C@@](C(N)=O)(S(N)(=O)=O)N1
Cl 3.817 1.256 -1.379
C 2.855 1.955 -0.054
H 0.415 -0.924 2.402
H -0.068 -2.530 1.913
H -2.737 -1.006 -1.380
C 0.043 -1.506 1.558
H 1.799 2.450 2.226
H -1.984 0.824 0.315
C 1.971 0.955 0.701
O -0.335 0.227 -3.350
H -2.989 -2.726 2.029
H 2.242 2.732 -0.493
H 1.786 -0.180 -1.117
O -1.475 2.452 -0.877
C 1.134 1.796 1.663
H -2.749 0.443 -2.267
H 0.243 3.226 -2.423
N -1.155 0.264 0.441
C -0.236 0.416 -0.634
H 1.148 1.786 -2.405
C 1.185 -0.056 -0.214
C -1.317 -0.951 1.162
O -0.390 -1.926 -2.148
O -2.092 -1.863 0.371
C -0.443 1.862 -1.150
H 1.992 -1.833 0.710
N 0.533 2.410 -1.908
N -2.390 -0.500 -2.190
H -3.281 -3.492 0.452
H 0.584 1.177 2.362
H -1.905 -0.724 2.058
H -1.722 -3.709 1.260
H 0.418 2.412 1.121
H 0.668 -2.123 -0.389
C -2.534 -3.006 1.074
S -0.764 -0.553 -2.227
H 3.561 2.389 0.646
Cl 3.149 0.039 1.746
C 1.021 -1.464 0.396

Rotational constants (GHz): 0.377, 0.246, 0.196

CO[C@H]1CC[C@@H]([C@](C)(Cl)CCl)[C@@](C(N)=O)(S(N)(=O)=O)N1, C10H19Cl2N3O4S:

39
CO[C@H]1CC[C@@H]([C@](C)(Cl)CCl)[C@@](C(N)=O)(S(N)(=O)=O)N1
H -0.396 1.301 -4.603
H 0.672 0.522 3.027
N -1.639 -0.036 -0.703
C 0.912 -1.146 -0.904
C 1.488 -0.808 1.545
N 0.527 2.544 1.483
H 1.142 3.323 1.281
H 3.061 -0.188 0.197
O -1.468 1.177 2.556
Cl 2.140 -2.512 1.597
H -1.697 0.096 -4.491
Cl -0.140 -1.584 3.657
C 1.081 -0.482 2.975
H -3.222 -0.568 2.461
H 1.957 -0.564 3.612
O -0.698 0.592 -2.745
H 3.468 -0.076 1.908
H -0.268 -1.713 0.786
C 2.675 0.073 1.177
O -1.309 2.730 -0.270
S -0.110 2.021 0.063
H -2.805 -1.077 0.834
C -0.722 0.294 0.386
C -1.640 0.381 1.648
N -2.642 -0.510 1.644
O 0.997 2.016 -0.840
H 0.004 -0.416 -4.430
C -0.698 0.368 -4.137
H -0.197 2.744 2.162
C -1.205 -0.497 -1.998
H -0.684 -2.493 -1.439
C -0.188 -1.605 -1.839
H -2.285 0.737 -0.821
H 0.217 -1.869 -2.816
C 0.343 -0.853 0.491
H 1.382 -0.251 -1.310
H 1.669 -1.921 -0.815
H -2.106 -0.867 -2.503
H 2.383 1.117 1.174

Rotational constants (GHz): 0.384, 0.242, 0.210

FC(F)(F)Oc1cccc(Sc2cnsn2)c1C(F)(F)F, C10H4F6N2OS2:

25
FC(F)(F)Oc1cccc(Sc2cnsn2)c1C(F)(F)F
S 2.855 1.171 -2.715
O -1.838 -2.164 0.781
N 2.544 2.725 -3.090
C 1.359 2.211 -1.194
C 1.708 3.182 -2.181
F -2.561 1.550 -0.168
H 1.345 4.197 -2.225
F -2.831 -0.469 -0.814
C 0.120 0.958 0.843
S 0.258 2.576 0.122
F -1.326 0.738 -1.743
C 1.049 0.629 1.823
C -1.908 0.454 -0.574
C -0.871 -1.209 1.081
C -1.476 -3.113 -0.111
H 1.799 1.358 2.091
H 1.734 -0.863 3.204
N 1.934 1.040 -1.373
F -2.550 -3.814 -0.406
F -0.554 -3.942 0.386
C -0.877 0.041 0.461
F -0.971 -2.596 -1.227
C 0.052 -1.535 2.066
H -0.008 -2.510 2.523
C 1.014 -0.614 2.439

Rotational constants (GHz): 0.428, 0.180, 0.176

CC(=O)Nc1c(N(C)C)ncc(/N=N\c2cnno2)c1O, C11H13N7O3:

34
CC(=O)Nc1c(N(C)C)ncc(/N=N\c2cnno2)c1O
C 1.971 -3.081 -3.322
H -3.791 0.751 1.881
C 0.192 -0.042 -1.268
O 2.618 1.487 -0.193
H 2.547 -3.044 -4.225
N -1.664 0.815 1.803
H -3.022 -0.651 -2.148
C -0.904 -0.450 -2.050
C 2.109 1.206 0.893
C 2.849 1.445 2.179
H 0.508 0.543 1.953
H -2.926 0.546 3.424
H -2.961 -0.767 2.234
C -2.914 0.310 2.361
H -0.652 2.642 1.529
N 0.033 -1.651 -3.844
C -0.088 0.377 0.034
H 3.632 0.694 2.270
N 2.334 -3.826 -2.231
O 1.414 -0.109 -1.790
N 1.484 -3.715 -1.314
C -1.581 2.270 1.955
O 0.456 -2.813 -1.764
H 3.325 2.420 2.126
C -1.425 0.402 0.471
C 0.814 -2.449 -2.995
C -2.183 -0.369 -1.526
N 0.886 0.651 1.021
H 2.206 1.393 3.054
H 2.004 0.511 -1.283
H -1.606 2.517 3.015
N -2.451 0.028 -0.282
H -2.417 2.770 1.456
N -0.796 -0.812 -3.422

Rotational constants (GHz): 0.467, 0.242, 0.192